## Geometry of NC(=O)[C@H]1[C@H](S)[C@@H]2CCC[C@@H](OC[C@@H]3c4snnc4CC[C@H]3Cl)[C@H]21, C16H22ClN3O2S2, computed (isolated molecules, Å, at the energy minimum)

46
NC(=O)[C@H]1[C@H](S)[C@@H]2CCC[C@@H](OC[C@@H]3c4snnc4CC[C@H]3Cl)[C@H]21
N -0.8003 -2.3501 1.5996
C 0.2599 -1.9934 0.8374
O 0.2783 -2.1530 -0.3728
C 1.4164 -1.3986 1.6188
C 2.7542 -1.4337 0.8133
S 4.1323 -1.5913 1.9768
C 2.4230 0.0004 0.3372
C 3.2978 1.2070 0.1124
C 2.3165 2.3849 -0.0423
C 1.3079 2.5153 1.1125
C 0.5004 1.2345 1.3939
O -0.3202 0.8379 0.3113
C -1.3227 1.7422 -0.0761
C -2.2458 0.9777 -1.0152
C -2.9487 -0.1394 -0.2983
S -3.6296 -0.0994 1.2496
N -4.0867 -1.7201 1.1949
N -3.7465 -2.2608 0.0748
C -3.1159 -1.4099 -0.7872
C -2.6241 -1.8475 -2.1271
C -2.3105 -0.6196 -2.9829
C -1.4695 0.3607 -2.1834
Cl -0.8792 1.6807 -3.2469
C 1.5386 0.1562 1.5675
H -1.6245 -2.7203 1.1577
H -0.8061 -2.2051 2.5902
H 1.4502 -1.8322 2.6194
H 2.8108 -2.1980 0.0449
H 5.1024 -1.2705 1.1129
H 1.7705 -0.1394 -0.5271
H 3.9215 1.1247 -0.7792
H 3.9547 1.3650 0.9723
H 2.8635 3.3241 -0.1321
H 1.7650 2.2508 -0.9768
H 0.6310 3.3476 0.9120
H 1.8364 2.7669 2.0358
H -0.1282 1.3812 2.2828
H -0.9034 2.6070 -0.5969
H -1.8834 2.1030 0.7967
H -2.9842 1.6768 -1.4182
H -1.7211 -2.4452 -1.9879
H -3.3739 -2.4747 -2.6077
H -3.2322 -0.1270 -3.3017
H -1.7663 -0.9147 -3.8778
H -0.5818 -0.1375 -1.7986
H 2.1732 0.4369 2.4116

Rotational constants (GHz): 0.286, 0.158, 0.132